Reaction energies (computed, gas phase, 298.15 K, ±1.5 to 3 kJ/mol)

reaction                                                       type                                                 ΔH (kJ/mol)
NCc1coc(Br)n1 + O[N+](=O)[O-] = NCc1nc(Br)oc1[N+](=O)[O-] + O  nitration of the aromatic ring with nitric acid      -92
CC(=O)CC=CC(C)C + C=CC=C = CC(=O)CC1CC=CCC1C(C)C               Diels-Alder reaction with 1,3-butadiene              -156
O=CC1C=CC=C1 + [H][H] = OCC1C=CC=C1                            hydrogenation of the C=O bond                        -69
CN=CCO + ClCl = OCC=NCCl + Cl                                  chlorination of a saturated carbon                   -114
CSC1COC(CN)C1 + OO = CS(=O)C1COC(CN)C1 + O                     oxidation of the sulfur atom with hydrogen peroxide  -217
OCc1cnn[nH]1 + C = CO + Cc1cnn[nH]1                            exchange of groups with methane                      17
C=CCCCCOO + Cl = CC(Cl)CCCCOO                                  addition of hydrogen chloride to the C=C bond        -76
C=C=CS + [H][H] = C=CCS                                        hydrogenation of the C=C bond                        -168
OCCO[SiH3] + C = CCO + CO[SiH3]                                exchange of groups with methane                      29
CSCC(=O)CC(C)=O + CN = CN=C(CSC)CC(C)=O + O                    imine formation with methylamine                     -11
CCCN=C=O + ClCl = O=C=NCCCCl + Cl                              chlorination of a saturated carbon                   -121
CSc1ncccc1S + ClCl = Sc1cccnc1SCCl + Cl                        chlorination of a saturated carbon                   -108